Distorted molecules, calculated positions (Å), relaxed positions (Å), forces (meV/Å, ±9) and work on the way back, half of force times distance (meV). Atoms in the order of the SMILES, hydrogens last

**CC(=O)/C=C/P(C)(C)=O**

20
positions, relaxed positions, forces, work
C 1.880 2.867 -1.486 1.889 2.868 -1.489 189 2603 -1710 5
C 1.164 2.256 -0.420 1.116 2.258 -0.354 -3121 -322 5511 256
O 0.859 2.865 0.675 0.888 2.854 0.678 1244 -1939 -3794 23
C 0.659 0.799 -0.589 0.631 0.859 -0.566 545 2045 -673 46
C -0.101 0.208 0.322 -0.080 0.221 0.368 706 1558 2774 81
P -0.552 -1.442 0.088 -0.633 -1.460 0.065 -1942 -2316 -4522 151
C -0.014 -2.421 1.446 -0.007 -2.391 1.472 2350 2841 1991 77
C -2.368 -1.358 0.250 -2.415 -1.396 0.311 -587 -889 4056 154
O -0.187 -1.996 -1.311 -0.215 -1.980 -1.251 -322 1181 3109 107
H 2.127 3.933 -1.231 2.203 3.874 -1.233 -33 -1161 -205 33
H 1.266 2.894 -2.412 1.268 2.885 -2.385 203 -150 520 8
H 2.745 2.299 -1.737 2.757 2.248 -1.714 864 -379 -173 13
H 0.832 0.329 -1.552 0.866 0.358 -1.499 143 -219 139 3
H -0.292 0.711 1.348 -0.308 0.734 1.298 288 -656 -1901 38
H -0.355 -3.394 1.357 -0.380 -3.412 1.410 -644 -1839 -131 21
H -0.332 -1.933 2.439 -0.322 -1.945 2.415 434 -859 -1429 24
H 1.127 -2.376 1.388 1.080 -2.409 1.426 -1456 -324 262 45
H -2.710 -0.930 1.315 -2.668 -0.961 1.278 930 -445 -2258 68
H -2.842 -0.824 -0.510 -2.857 -0.798 -0.483 -457 1070 -1222 1
H -2.859 -2.350 0.297 -2.812 -2.407 0.253 666 197 -345 18

Sum of the work: 1173 meV. Energy above the relaxed shape: 1213 meV

**FC(F)[C@@H](Br)CCC(F)(F)F**

17
positions, relaxed positions, forces, work
F -1.908 -1.324 -1.868 -1.931 -1.311 -1.859 -716 81 165 10
C -1.221 -0.221 -2.256 -1.190 -0.235 -2.238 1732 -359 2407 51
F -1.931 0.891 -2.070 -1.957 0.862 -2.057 -606 95 197 8
C 0.057 -0.208 -1.326 0.046 -0.183 -1.364 -1219 2432 -2506 85
Br 1.274 1.164 -2.130 1.241 1.159 -2.112 -271 -475 226 8
C -0.281 0.143 0.053 -0.276 0.104 0.089 818 1183 578 -11
C 0.883 -0.014 0.987 0.944 -0.049 0.982 3277 -2018 -453 136
C 0.618 0.185 2.436 0.621 0.193 2.430 1099 1948 -1184 13
F 0.171 1.447 2.603 0.166 1.434 2.639 -165 77 533 10
F -0.277 -0.636 2.833 -0.318 -0.651 2.881 -1901 -1531 1349 83
F 1.703 0.048 3.213 1.702 0.030 3.200 -73 -46 -234 2
H -1.015 -0.331 -3.267 -0.961 -0.329 -3.298 546 -65 -1832 43
H 0.559 -1.104 -1.444 0.571 -1.129 -1.479 985 -1791 -182 31
H -1.010 -0.537 0.327 -1.050 -0.600 0.397 -1810 -1316 763 104
H -0.708 1.148 0.076 -0.689 1.108 0.175 105 -83 192 12
H 1.734 0.620 0.697 1.725 0.656 0.703 -457 162 142 5
H 1.394 -1.078 0.942 1.355 -1.057 0.911 -1345 1706 -162 47

Sum of the work: 637 meV. Energy above the relaxed shape: 634 meV